Computed enthalpies of homolysis (isolated molecules, 298.15 K, ±2 kJ/mol):

COC(=O)CCCCCCO

{"bond": "O-H", "radicals_formed": "COC(=O)CCCCCC[O] + hydrogen atom, [H]", "enthalpy_of_homolysis_kj_per_mol": 437.9}
{"bond": "C-O", "radicals_formed": "methoxy radical, C[O] + O=[C]CCCCCCO", "enthalpy_of_homolysis_kj_per_mol": 419.6}
{"bond": "C-H", "radicals_formed": "COC(=O)C[CH]CCCCO + hydrogen atom, [H]", "enthalpy_of_homolysis_kj_per_mol": 417.8}
{"bond": "C-H", "radicals_formed": "COC(=O)CCCC[CH]CO + hydrogen atom, [H]", "enthalpy_of_homolysis_kj_per_mol": 415.1}
{"bond": "C-H", "radicals_formed": "[CH2]OC(=O)CCCCCCO + hydrogen atom, [H]", "enthalpy_of_homolysis_kj_per_mol": 412.7}
{"bond": "C-H", "radicals_formed": "COC(=O)CC[CH]CCCO + hydrogen atom, [H]", "enthalpy_of_homolysis_kj_per_mol": 412.6}
{"bond": "C-H", "radicals_formed": "COC(=O)CCC[CH]CCO + hydrogen atom, [H]", "enthalpy_of_homolysis_kj_per_mol": 399.8}
{"bond": "C-H", "radicals_formed": "COC(=O)[CH]CCCCCO + hydrogen atom, [H]", "enthalpy_of_homolysis_kj_per_mol": 393.8}
{"bond": "C-O", "radicals_formed": "[CH2]CCCCCC(=O)OC + hydroxyl radical, [OH]", "enthalpy_of_homolysis_kj_per_mol": 392.7}
{"bond": "C-C", "radicals_formed": "CO[C]=O + [CH2]CCCCCO", "enthalpy_of_homolysis_kj_per_mol": 392.5}
{"bond": "C-H", "radicals_formed": "COC(=O)CCCCC[CH]O + hydrogen atom, [H]", "enthalpy_of_homolysis_kj_per_mol": 390.9}
{"bond": "C-C", "radicals_formed": "[CH2]CC(=O)OC + [CH2]CCCO", "enthalpy_of_homolysis_kj_per_mol": 373.1}
{"bond": "C-C", "radicals_formed": "[CH2]CCC(=O)OC + [CH2]CCO", "enthalpy_of_homolysis_kj_per_mol": 373.0}
{"bond": "C-C", "radicals_formed": "[CH2]CCCC(=O)OC + [CH2]CO", "enthalpy_of_homolysis_kj_per_mol": 371.8}
{"bond": "C-O", "radicals_formed": "methyl radical, [CH3] + [O]C(=O)CCCCCCO", "enthalpy_of_homolysis_kj_per_mol": 366.4}
{"bond": "C-C", "radicals_formed": "[CH2]CCCCC(=O)OC + [CH2]O", "enthalpy_of_homolysis_kj_per_mol": 359.8}
{"bond": "C-C", "radicals_formed": "[CH2]C(=O)OC + [CH2]CCCCO", "enthalpy_of_homolysis_kj_per_mol": 359.1}

COC(=O)CCCCCCc1ccccc1

{"bond": "C-H", "radicals_formed": "COC(=O)CCCCCCc1cc[c]cc1 + hydrogen atom, [H]", "enthalpy_of_homolysis_kj_per_mol": 472.3}
{"bond": "C-H", "radicals_formed": "COC(=O)CCCCCCc1c[c]ccc1 + hydrogen atom, [H]", "enthalpy_of_homolysis_kj_per_mol": 470.3}
{"bond": "C-H", "radicals_formed": "COC(=O)CCCCCCc1[c]cccc1 + hydrogen atom, [H]", "enthalpy_of_homolysis_kj_per_mol": 469.9}
{"bond": "C-C", "radicals_formed": "[CH2]CCCCCC(=O)OC + phenyl radical, [c]1ccccc1", "enthalpy_of_homolysis_kj_per_mol": 429.4}
{"bond": "C-O", "radicals_formed": "methoxy radical, C[O] + O=[C]CCCCCCc1ccccc1", "enthalpy_of_homolysis_kj_per_mol": 418.4}
{"bond": "C-H", "radicals_formed": "[CH2]OC(=O)CCCCCCc1ccccc1 + hydrogen atom, [H]", "enthalpy_of_homolysis_kj_per_mol": 415.4}
{"bond": "C-H", "radicals_formed": "COC(=O)C[CH]CCCCc1ccccc1 + hydrogen atom, [H]", "enthalpy_of_homolysis_kj_per_mol": 411.3}
{"bond": "C-H", "radicals_formed": "COC(=O)CCCC[CH]Cc1ccccc1 + hydrogen atom, [H]", "enthalpy_of_homolysis_kj_per_mol": 408.1}
{"bond": "C-H", "radicals_formed": "COC(=O)CCC[CH]CCc1ccccc1 + hydrogen atom, [H]", "enthalpy_of_homolysis_kj_per_mol": 406.8}
{"bond": "C-H", "radicals_formed": "COC(=O)CC[CH]CCCc1ccccc1 + hydrogen atom, [H]", "enthalpy_of_homolysis_kj_per_mol": 405.3}
{"bond": "C-C", "radicals_formed": "CO[C]=O + [CH2]CCCCCc1ccccc1", "enthalpy_of_homolysis_kj_per_mol": 392.4}
{"bond": "C-H", "radicals_formed": "COC(=O)[CH]CCCCCc1ccccc1 + hydrogen atom, [H]", "enthalpy_of_homolysis_kj_per_mol": 392.1}
{"bond": "C-C", "radicals_formed": "[CH2]CCCC(=O)OC + [CH2]Cc1ccccc1", "enthalpy_of_homolysis_kj_per_mol": 373.9}
{"bond": "C-C", "radicals_formed": "[CH2]CCC(=O)OC + [CH2]CCc1ccccc1", "enthalpy_of_homolysis_kj_per_mol": 373.5}
{"bond": "C-C", "radicals_formed": "[CH2]CC(=O)OC + [CH2]CCCc1ccccc1", "enthalpy_of_homolysis_kj_per_mol": 372.2}
{"bond": "C-H", "radicals_formed": "COC(=O)CCCCC[CH]c1ccccc1 + hydrogen atom, [H]", "enthalpy_of_homolysis_kj_per_mol": 367.6}
{"bond": "C-O", "radicals_formed": "methyl radical, [CH3] + [O]C(=O)CCCCCCc1ccccc1", "enthalpy_of_homolysis_kj_per_mol": 363.1}
{"bond": "C-C", "radicals_formed": "[CH2]C(=O)OC + [CH2]CCCCc1ccccc1", "enthalpy_of_homolysis_kj_per_mol": 359.2}
{"bond": "C-C", "radicals_formed": "[CH2]CCCCC(=O)OC + benzyl radical, [CH2]c1ccccc1", "enthalpy_of_homolysis_kj_per_mol": 322.7}

COC(=O)CCCCCCl

{"bond": "C-O", "radicals_formed": "methoxy radical, C[O] + O=[C]CCCCCCl", "enthalpy_of_homolysis_kj_per_mol": 420.7}
{"bond": "C-H", "radicals_formed": "COC(=O)CC[CH]CCCl + hydrogen atom, [H]", "enthalpy_of_homolysis_kj_per_mol": 416.1}
{"bond": "C-H", "radicals_formed": "[CH2]OC(=O)CCCCCCl + hydrogen atom, [H]", "enthalpy_of_homolysis_kj_per_mol": 415.8}
{"bond": "C-H", "radicals_formed": "COC(=O)C[CH]CCCCl + hydrogen atom, [H]", "enthalpy_of_homolysis_kj_per_mol": 415.4}
{"bond": "C-H", "radicals_formed": "COC(=O)CCC[CH]CCl + hydrogen atom, [H]", "enthalpy_of_homolysis_kj_per_mol": 410.6}
{"bond": "C-H", "radicals_formed": "COC(=O)CCCC[CH]Cl + hydrogen atom, [H]", "enthalpy_of_homolysis_kj_per_mol": 408.5}
{"bond": "C-C", "radicals_formed": "CO[C]=O + [CH2]CCCCCl", "enthalpy_of_homolysis_kj_per_mol": 394.5}
{"bond": "C-H", "radicals_formed": "COC(=O)[CH]CCCCCl + hydrogen atom, [H]", "enthalpy_of_homolysis_kj_per_mol": 394.5}
{"bond": "C-C", "radicals_formed": "[CH2]CC(=O)OC + [CH2]CCCl", "enthalpy_of_homolysis_kj_per_mol": 376.2}
{"bond": "C-C", "radicals_formed": "[CH2]CCC(=O)OC + [CH2]CCl", "enthalpy_of_homolysis_kj_per_mol": 375.4}
{"bond": "C-C", "radicals_formed": "[CH2]CCCC(=O)OC + [CH2]Cl", "enthalpy_of_homolysis_kj_per_mol": 372.0}
{"bond": "C-O", "radicals_formed": "methyl radical, [CH3] + [O]C(=O)CCCCCCl", "enthalpy_of_homolysis_kj_per_mol": 367.3}
{"bond": "C-C", "radicals_formed": "[CH2]C(=O)OC + [CH2]CCCCl", "enthalpy_of_homolysis_kj_per_mol": 360.6}
{"bond": "C-Cl", "radicals_formed": "[CH2]CCCCC(=O)OC + chlorine atom, [Cl]", "enthalpy_of_homolysis_kj_per_mol": 357.2}

COC(=O)CCCCCF

{"bond": "C-F", "radicals_formed": "[CH2]CCCCC(=O)OC + fluorine atom, [F]", "enthalpy_of_homolysis_kj_per_mol": 472.2}
{"bond": "C-O", "radicals_formed": "methoxy radical, C[O] + O=[C]CCCCCF", "enthalpy_of_homolysis_kj_per_mol": 418.1}
{"bond": "C-H", "radicals_formed": "COC(=O)CCC[CH]CF + hydrogen atom, [H]", "enthalpy_of_homolysis_kj_per_mol": 416.4}
{"bond": "C-H", "radicals_formed": "COC(=O)CCCC[CH]F + hydrogen atom, [H]", "enthalpy_of_homolysis_kj_per_mol": 415.6}
{"bond": "C-H", "radicals_formed": "[CH2]OC(=O)CCCCCF + hydrogen atom, [H]", "enthalpy_of_homolysis_kj_per_mol": 415.4}
{"bond": "C-H", "radicals_formed": "COC(=O)CC[CH]CCF + hydrogen atom, [H]", "enthalpy_of_homolysis_kj_per_mol": 415.3}
{"bond": "C-H", "radicals_formed": "COC(=O)C[CH]CCCF + hydrogen atom, [H]", "enthalpy_of_homolysis_kj_per_mol": 413.7}
{"bond": "C-H", "radicals_formed": "COC(=O)[CH]CCCCF + hydrogen atom, [H]", "enthalpy_of_homolysis_kj_per_mol": 394.1}
{"bond": "C-C", "radicals_formed": "CO[C]=O + [CH2]CCCCF", "enthalpy_of_homolysis_kj_per_mol": 391.9}
{"bond": "C-C", "radicals_formed": "[CH2]CCCC(=O)OC + [CH2]F", "enthalpy_of_homolysis_kj_per_mol": 383.1}
{"bond": "C-C", "radicals_formed": "[CH2]CCC(=O)OC + [CH2]CF", "enthalpy_of_homolysis_kj_per_mol": 377.2}
{"bond": "C-C", "radicals_formed": "[CH2]CC(=O)OC + [CH2]CCF", "enthalpy_of_homolysis_kj_per_mol": 372.9}
{"bond": "C-O", "radicals_formed": "methyl radical, [CH3] + [O]C(=O)CCCCCF", "enthalpy_of_homolysis_kj_per_mol": 364.5}
{"bond": "C-C", "radicals_formed": "[CH2]C(=O)OC + [CH2]CCCF", "enthalpy_of_homolysis_kj_per_mol": 358.5}